Calculated positions (bohr), molecules relaxed and distorted. Atoms in the order of the SMILES, hydrogens last

O=C(CCO)SCCO:

0.2573 hartree higher:
19
positions
O -1.251 -1.512 -0.739
C -1.109 0.529 0.926
C -1.806 0.229 3.176
C -2.161 -2.388 4.390
O -4.141 -3.644 3.085
S 0.463 3.133 0.054
C 1.163 2.782 -3.266
C 3.786 1.049 -3.972
O 3.643 -1.367 -2.669
H -3.967 1.408 3.414
H -0.830 1.684 4.189
H -2.912 -2.173 6.287
H -0.301 -3.379 4.325
H -3.606 -3.889 1.603
H 1.522 4.517 -4.402
H -0.749 1.551 -4.311
H 5.369 2.157 -3.130
H 3.888 0.757 -5.727
H 2.290 -1.762 -2.616

Relaxed:
19
positions
O -1.299 -1.344 -0.807
C -0.977 0.398 0.660
C -1.984 0.379 3.329
C -2.246 -2.299 4.348
O -4.151 -3.678 3.098
S 0.668 3.176 -0.127
C 1.318 2.600 -3.424
C 3.744 1.138 -3.890
O 3.826 -1.213 -2.642
H -3.839 1.283 3.298
H -0.755 1.514 4.533
H -2.788 -2.215 6.330
H -0.421 -3.266 4.230
H -3.670 -3.739 1.345
H 1.429 4.453 -4.311
H -0.309 1.602 -4.194
H 5.363 2.218 -3.217
H 3.944 0.899 -5.938
H 2.145 -1.908 -2.625

CC(C)CO[SiH2]OC(F)(F)F:

0.2022 hartree higher:
22
positions
C -4.483 1.261 2.819
C -2.009 2.139 1.488
C -0.428 3.297 3.523
C -0.696 0.263 0.140
O 1.604 0.939 -1.197
Si 2.309 0.149 -3.613
O 4.182 -2.773 -3.534
C 3.177 -4.774 -3.307
F 2.621 -5.968 -5.269
F 1.445 -5.287 -1.828
F 4.944 -6.735 -1.982
H -3.897 -0.124 4.481
H -5.648 3.128 3.772
H -5.562 0.504 1.292
H -2.601 3.648 0.394
H 0.271 1.934 4.709
H -1.165 5.040 4.625
H 1.421 4.132 2.750
H -1.869 -0.331 -1.070
H -0.205 -1.490 1.310
H 0.490 -0.399 -5.462
H 4.443 1.679 -4.603

Relaxed:
22
positions
C -4.410 1.393 2.746
C -1.955 2.329 1.568
C -0.200 3.436 3.559
C -0.698 0.163 0.180
O 1.544 1.025 -1.049
Si 2.684 -0.098 -3.640
O 4.322 -2.763 -3.196
C 3.375 -5.081 -3.055
F 2.779 -6.006 -5.324
F 1.254 -5.157 -1.657
F 5.032 -6.635 -2.006
H -4.032 -0.103 4.115
H -5.366 2.921 3.741
H -5.703 0.647 1.327
H -2.393 3.789 0.174
H 0.259 2.010 4.977
H -1.096 5.019 4.522
H 1.557 4.092 2.718
H -1.996 -0.643 -1.212
H -0.187 -1.326 1.515
H 0.647 -0.689 -5.437
H 4.581 1.674 -4.562

O=C(Cc1cccs1)[C@@H](O)c1ccncc1:

0.0532 hartree higher:
27
positions
O -5.555 0.019 2.201
C -3.481 0.009 1.183
C -2.696 -2.199 -0.739
C -1.819 -1.017 -3.250
C 0.450 -1.427 -4.401
C 0.530 -0.117 -6.766
C -1.710 1.116 -7.348
S -3.932 0.839 -5.035
C -1.376 2.052 1.693
O -2.568 3.665 3.564
C 1.011 0.932 2.744
C 3.252 0.853 1.352
C 5.278 -0.189 2.299
N 5.364 -1.264 4.559
C 3.197 -1.382 6.009
C 0.890 -0.091 5.193
H -1.263 -3.100 0.094
H -4.323 -3.223 -0.979
H 1.902 -2.548 -3.623
H 2.279 -0.162 -7.877
H -1.967 2.239 -8.902
H -1.176 3.020 0.019
H -4.279 3.138 3.881
H 3.127 1.687 -0.621
H 6.963 -0.479 1.288
H 3.292 -2.200 7.884
H -0.721 -0.072 6.308

Relaxed:
27
positions
O -5.487 -0.021 2.199
C -3.462 -0.042 1.131
C -2.759 -2.084 -0.747
C -1.900 -1.059 -3.240
C 0.390 -1.388 -4.391
C 0.576 -0.109 -6.746
C -1.580 1.177 -7.336
S -3.843 0.825 -5.049
C -1.550 2.052 1.720
O -2.605 3.728 3.472
C 0.864 0.896 2.719
C 3.055 0.823 1.274
C 5.198 -0.320 2.278
N 5.287 -1.366 4.569
C 3.171 -1.267 5.947
C 0.939 -0.168 5.122
H -1.214 -3.187 0.061
H -4.398 -3.313 -0.940
H 1.885 -2.509 -3.566
H 2.224 -0.147 -7.944
H -1.969 2.294 -8.991
H -1.131 3.027 -0.056
H -4.306 3.129 3.772
H 3.103 1.648 -0.595
H 6.932 -0.388 1.193
H 3.276 -2.111 7.807
H -0.706 -0.117 6.334

OCCC=S:

0.0065 hartree higher:
11
positions
O 2.757 1.090 -1.288
C 1.550 0.285 1.026
C -1.324 0.536 0.623
C -2.222 -1.158 -1.494
S -4.110 -3.415 -1.057
H 4.511 0.824 -1.016
H 2.019 -1.638 1.503
H 2.134 1.509 2.629
H -1.649 2.557 0.102
H -2.141 0.207 2.386
H -1.379 -0.838 -3.294

Relaxed:
11
positions
O 2.765 1.073 -1.247
C 1.546 0.314 1.019
C -1.286 0.577 0.611
C -2.192 -1.127 -1.449
S -4.171 -3.423 -1.083
H 4.547 0.804 -1.066
H 2.003 -1.648 1.481
H 2.119 1.511 2.601
H -1.669 2.536 0.076
H -2.283 0.152 2.360
H -1.381 -0.767 -3.301